A relaxed molecule: calculated positions (bohr); atoms in the order of the SMILES, hydrogens last

atom	x (bohr)	y (bohr)	z (bohr)
C1	-1.156	-6.793	4.699
O2	-0.638	-4.306	3.769
C3	-0.723	-4.099	1.247
O4	-1.189	-5.846	-0.141
C5	-0.181	-1.484	0.365
C6	0.351	0.479	2.041
C7	0.848	2.881	1.118
C8	0.795	3.346	-1.474
C9	1.338	5.986	-2.337
N10	0.558	6.583	-4.721
O11	2.447	7.490	-1.000
C12	0.277	1.371	-3.144
C13	-0.207	-1.036	-2.227
H14	-1.017	-6.655	6.738
H15	0.217	-8.129	3.961
H16	-3.040	-7.385	4.136
H17	0.380	0.114	4.047
H18	1.287	4.430	2.372
H19	0.723	8.409	-5.216
H20	-0.786	5.557	-5.574
H21	0.310	1.681	-5.164
H22	-0.594	-2.592	-3.491

Bonds of each atom but hydrogen, with their lengths:
C1: O2 2.705, H14 2.048, H15 2.053, H16 2.054
O2: C1 2.705, C3 2.532
C3: O2 2.532, O4 2.279, C5 2.812
O4: C3 2.279
C5: C3 2.812, C6 2.635, C13 2.631
C6: C5 2.635, C7 2.621, H17 2.039
C7: C6 2.621, C8 2.634, H18 2.041
C8: C7 2.634, C9 2.830, C12 2.638
C9: C8 2.830, N10 2.578, O11 2.298
N10: C9 2.578, H19 1.899, H20 1.894
O11: C9 2.298
C12: C8 2.638, C13 2.621, H21 2.044
C13: C5 2.631, C12 2.621, H22 2.042

Double bonds: C3=O4, C9=O11
Aromatic bonds: C5:C6, C5:C13, C6:C7, C7:C8, C8:C12, C12:C13

SMILES: COC(=O)c1ccc(C(N)=O)cc1